# Acidities of C=CCNC(=O)NCC, computed (gas phase, 298.15 K, machine-learned potential, ±2 kJ/mol)

| ion formed | atom | deprotonation enthalpy (kJ/mol) |
| --- | --- | --- |
| C=CC[N-]C(=O)NCC | N | 1501.5 |
| C=CCNC(=O)[N-]CC | N | 1503.5 |